Computed tautomers (gas phase, 298.15 K, ±0.4 to 1 kcal/mol)

| tautomer A | tautomer B | ΔH (A to B) (kcal/mol) | ΔG (A to B) (kcal/mol) |
| --- | --- | --- | --- |
| CCC#CCC(N)=O | CCC#CC=C(N)O | 16.3 | 16.7 |
| CCC#CCC(N)=O | CCC#CCC(=N)O | 11.6 | 11.9 |
| CS(=O)(=O)c1c(CO)cccc1N=Cc1cnc2[nH]nnc2c1 | CS(=O)(=O)c1c(CO)cccc1N=Cc1cnc2nn[nH]c2c1 | 3.5 | 3.5 |
| CS(=O)(=O)c1c(CO)cccc1N=Cc1cnc2[nH]nnc2c1 | CS(=O)(=O)c1c(CO)cccc1NC=c1cnc2c(c1)N=NN=2 | 25.9 | 25.9 |
| CS(=O)(=O)c1c(CO)cccc1N=Cc1cnc2[nH]nnc2c1 | CS(=O)(=O)c1c(CO)cccc1N=Cc1cnc2n[nH]nc2c1 | 2.5 | 2.5 |
| CS(=O)(=O)c1c(CO)cccc1N=Cc1cnc2[nH]nnc2c1 | CS(=O)(=O)c1c(CO)cccc1N=Cc1c[nH]c2nnnc-2c1 | 14.5 | 14.6 |
| O=C=CC=Cc1ccc(C(F)(F)F)cc1 | OC#CC=Cc1ccc(C(F)(F)F)cc1 | 31.5 | 30.4 |
| CC(=O)NCCc1cccc(C(N)=O)c1 | CC(=O)NCCc1cccc(C(=N)O)c1 | 14.4 | 13.5 |
| CC(=O)NCCc1cccc(C(N)=O)c1 | C=C(O)NCCc1cccc(C(=N)O)c1 | 39.3 | 39.3 |
| CC(=O)NCCc1cccc(C(N)=O)c1 | CC(O)=NCCc1cccc(C(N)=O)c1 | 17.0 | 15.7 |
| CC(=O)NCCc1cccc(C(N)=O)c1 | CC(O)=NCCc1cccc(C(=N)O)c1 | 26.7 | 26.4 |
| CC(=O)NC(CO)OP(=O)(O)O | C=C(O)NC(CO)OP(=O)(O)O | 31.3 | 30.7 |
| CC(=O)NC(CO)OP(=O)(O)O | CC(O)=NC(CO)OP(=O)(O)O | 15.5 | 15.2 |
| CP(C)c1cc(F)c(S(=O)(=O)Nc2ccns2)cc1Br | CP(C)c1cc(F)c(S(=O)(=O)N=C2CC=NS2)cc1Br | 11.2 | 11.0 |
| CP(C)c1cc(F)c(S(=O)(=O)Nc2ccns2)cc1Br | CP(C)c1cc(F)c(S(=O)(=O)N=c2cc[nH]s2)cc1Br | 6.9 | 6.6 |